Electron affinities of radicals (computed, gas phase, 298.15 K, machine-learned potential, ±3 kJ/mol)

radical: anion; electron affinity (kJ/mol)
[CH2]S(=O)(=O)c1ccc(Cc2ccccc2)cn1: [CH2-]S(=O)(=O)c1ccc(Cc2ccccc2)cn1; 229.5